## Calculated effects of one substituent (gas phase, 298.15 K, machine-learned potential, ±3 kJ/mol)

### Bond dissociation enthalpy

substituent: molecule, product, bond dissociation enthalpy (kJ/mol)
nitro: CCc1cccc2ccc([N+](=O)[O-])cc12, CCc1cccc2[c]cc([N+](=O)[O-])cc12 + [H], 475
H: CCc1cccc2ccccc12, CCc1cccc2[c]cccc12 + [H], 472
vinyl: C=Cc1ccc2cccc(CC)c2c1, C=Cc1c[c]c2cccc(CC)c2c1 + [H], 472
phenyl: CCc1cccc2ccc(-c3ccccc3)cc12, CCc1cccc2[c]cc(-c3ccccc3)cc12 + [H], 472
trifluoromethyl: CCc1cccc2ccc(C(F)(F)F)cc12, CCc1cccc2[c]cc(C(F)(F)F)cc12 + [H], 475
carboxy: CCc1cccc2ccc(C(=O)O)cc12, CCc1cccc2[c]cc(C(=O)O)cc12 + [H], 474
fluoro: CCc1cccc2ccc(F)cc12, CCc1cccc2[c]cc(F)cc12 + [H], 474
carbamoyl: CCc1cccc2ccc(C(N)=O)cc12, CCc1cccc2[c]cc(C(N)=O)cc12 + [H], 473
ethynyl: C#Cc1ccc2cccc(CC)c2c1, C#Cc1c[c]c2cccc(CC)c2c1 + [H], 473
hydroxymethyl: CCc1cccc2ccc(CO)cc12, CCc1cccc2[c]cc(CO)cc12 + [H], 472
methylsulfonyl: CCc1cccc2ccc(S(C)(=O)=O)cc12, CCc1cccc2[c]cc(S(C)(=O)=O)cc12 + [H], 474
amino: CCc1cccc2ccc(N)cc12, CCc1cccc2[c]cc(N)cc12 + [H], 472
methoxycarbonyl: CCc1cccc2ccc(C(=O)OC)cc12, CCc1cccc2[c]cc(C(=O)OC)cc12 + [H], 473
methylthio: CCc1cccc2ccc(SC)cc12, CCc1cccc2[c]cc(SC)cc12 + [H], 472
acetoxy: CCc1cccc2ccc(OC(C)=O)cc12, CCc1cccc2[c]cc(OC(C)=O)cc12 + [H], 474
acetamido: CCc1cccc2ccc(NC(C)=O)cc12, CCc1cccc2[c]cc(NC(C)=O)cc12 + [H], 473
chloro: CCc1cccc2ccc(Cl)cc12, CCc1cccc2[c]cc(Cl)cc12 + [H], 473
isopropyl: CCc1cccc2ccc(C(C)C)cc12, CCc1cccc2[c]cc(C(C)C)cc12 + [H], 471
ethyl: CCc1ccc2cccc(CC)c2c1, CCc1c[c]c2cccc(CC)c2c1 + [H], 472
tert-butyl: CCc1cccc2ccc(C(C)(C)C)cc12, CCc1cccc2[c]cc(C(C)(C)C)cc12 + [H], 471
mercapto: CCc1cccc2ccc(S)cc12, CCc1cccc2[c]cc(S)cc12 + [H], 472
cyclopropyl: CCc1cccc2ccc(C3CC3)cc12, CCc1cccc2[c]cc(C3CC3)cc12 + [H], 472
hydroxy: CCc1cccc2ccc(O)cc12, CCc1cccc2[c]cc(O)cc12 + [H], 473
methyl: CCc1cccc2ccc(C)cc12, CCc1cccc2[c]cc(C)cc12 + [H], 472
bromo: CCc1cccc2ccc(Br)cc12, CCc1cccc2[c]cc(Br)cc12 + [H], 473
formyl: CCc1cccc2ccc(C=O)cc12, CCc1cccc2[c]cc(C=O)cc12 + [H], 473
methoxy: CCc1cccc2ccc(OC)cc12, CCc1cccc2[c]cc(OC)cc12 + [H], 473
cyano: CCc1cccc2ccc(C#N)cc12, CCc1cccc2[c]cc(C#N)cc12 + [H], 475
dimethylamino: CCc1cccc2ccc(N(C)C)cc12, CCc1cccc2[c]cc(N(C)C)cc12 + [H], 471
acetyl: CCc1cccc2ccc(C(C)=O)cc12, CCc1cccc2[c]cc(C(C)=O)cc12 + [H], 472
aminomethyl: CCc1cccc2ccc(CN)cc12, CCc1cccc2[c]cc(CN)cc12 + [H], 471

substituent: molecule, product, bond dissociation enthalpy (kJ/mol)
fluoro: CC(C)C(CO)CF, CC(C)[C](CO)CF + [H], 406
H: CC(C)C(C)CO, C[C](CO)C(C)C + [H], 405
4-cyanophenyl: CC(C)C(CO)Cc1ccc(C#N)cc1, CC(C)[C](CO)Cc1ccc(C#N)cc1 + [H], 406
acetoxy: CC(=O)OCC(CO)C(C)C, CC(=O)OC[C](CO)C(C)C + [H], 403
4-methylphenyl: Cc1ccc(CC(CO)C(C)C)cc1, Cc1ccc(C[C](CO)C(C)C)cc1 + [H], 405
dimethylphosphino: CC(C)C(CO)CP(C)C, CC(C)[C](CO)CP(C)C + [H], 400
acetamido: CC(=O)NCC(CO)C(C)C, CC(=O)NC[C](CO)C(C)C + [H], 413
dimethylamino: CC(C)C(CO)CN(C)C, CC(C)[C](CO)CN(C)C + [H], 406
2-thienyl: CC(C)C(CO)Cc1cccs1, CC(C)[C](CO)Cc1cccs1 + [H], 407

### Proton affinity

substituent: molecule, product, proton affinity (kJ/mol)
mercapto: Sc1ccc2ccc(Cc3ccccc3)cc2n1, Sc1ccc2ccc(Cc3ccccc3)cc2[nH+]1, 960
H: c1ccc(Cc2ccc3cccnc3c2)cc1, c1ccc(Cc2ccc3ccc[nH+]c3c2)cc1, 971
chloro: Clc1ccc2ccc(Cc3ccccc3)cc2n1, Clc1ccc2ccc(Cc3ccccc3)cc2[nH+]1, 944
methyl: Cc1ccc2ccc(Cc3ccccc3)cc2n1, Cc1ccc2ccc(Cc3ccccc3)cc2[nH+]1, 985
hydroxy: Oc1ccc2ccc(Cc3ccccc3)cc2n1, Oc1ccc2ccc(Cc3ccccc3)cc2[nH+]1, 952
fluoro: Fc1ccc2ccc(Cc3ccccc3)cc2n1, Fc1ccc2ccc(Cc3ccccc3)cc2[nH+]1, 929
bromo: Brc1ccc2ccc(Cc3ccccc3)cc2n1, Brc1ccc2ccc(Cc3ccccc3)cc2[nH+]1, 947
amino: Nc1ccc2ccc(Cc3ccccc3)cc2n1, Nc1ccc2ccc(Cc3ccccc3)cc2[nH+]1, 986